Bond dissociation enthalpy by substituent, computed (isolated molecules, 298.15 K, from a machine-learned potential, ±0.02 eV)

substituent,molecule,product,bond dissociation enthalpy (eV)
H,CSCc1ccccc1,C[S] + [CH2]c1ccccc1,2.669
ethyl,CCCSCc1ccccc1,CCC[S] + [CH2]c1ccccc1,2.706
amino,NCSCc1ccccc1,NC[S] + [CH2]c1ccccc1,2.720
mercapto,SCSCc1ccccc1,[S]CS + [CH2]c1ccccc1,2.776
vinyl,C=CCSCc1ccccc1,C=CC[S] + [CH2]c1ccccc1,2.784
formyl,O=CCSCc1ccccc1,O=CC[S] + [CH2]c1ccccc1,2.807
acetamido,CC(=O)NCSCc1ccccc1,CC(=O)NC[S] + [CH2]c1ccccc1,2.826
carboxy,O=C(O)CSCc1ccccc1,O=C(O)C[S] + [CH2]c1ccccc1,2.829